Enthalpies of homolysis (calculated, gas phase, 298.15 K, some bonds left out, from a machine-learned potential, ±0.5 kcal/mol)

C1NCC2CCOC2N1

bond: radicals formed | enthalpy of homolysis (kcal/mol)
C-H: [CH]1NCC2CCOC2N1 + hydrogen atom, [H] | 90.6
N-H: C1[N]CC2CCOC2N1 + hydrogen atom, [H] | 96.9
C-H: [CH]1NCNC2OCCC12 + hydrogen atom, [H] | 95.3
C-H: C1NC[C]2CCOC2N1 + hydrogen atom, [H] | 98.6
C-H: [CH]1COC2NCNCC12 + hydrogen atom, [H] | 97.4
C-H: [CH]1CC2CNCNC2O1 + hydrogen atom, [H] | 94.8
C-H: C1NCC2CCO[C]2N1 + hydrogen atom, [H] | 94.0
N-H: C1[N]C2OCCC2CN1 + hydrogen atom, [H] | 96.9

C1NCC2OCCC2N1

C-H: [CH]1NCC2OCCC2N1 + hydrogen atom, [H] | 93.0
N-H: C1[N]CC2OCCC2N1 + hydrogen atom, [H] | 97.4
C-H: [CH]1NCNC2CCOC12 + hydrogen atom, [H] | 92.2
C-H: C1NC[C]2OCCC2N1 + hydrogen atom, [H] | 94.2
C-H: [CH]1CC2NCNCC2O1 + hydrogen atom, [H] | 94.7
C-H: [CH]1COC2CNCNC12 + hydrogen atom, [H] | 98.8
C-H: C1NCC2OCC[C]2N1 + hydrogen atom, [H] | 94.5
N-H: C1[N]C2CCOC2CN1 + hydrogen atom, [H] | 95.5

C1NCC2SCCC2N1

C-H: [CH]1NCC2SCCC2N1 + hydrogen atom, [H] | 94.4
N-H: C1[N]CC2SCCC2N1 + hydrogen atom, [H] | 98.5
C-H: [CH]1NCNC2CCSC12 + hydrogen atom, [H] | 91.8
C-H: C1NC[C]2SCCC2N1 + hydrogen atom, [H] | 92.7
C-H: [CH]1CC2NCNCC2S1 + hydrogen atom, [H] | 90.9
C-H: [CH]1CSC2CNCNC12 + hydrogen atom, [H] | 99.7
C-H: C1NCC2SCC[C]2N1 + hydrogen atom, [H] | 92.4
N-H: C1[N]C2CCSC2CN1 + hydrogen atom, [H] | 96.0

C1NCC2SCSC2O1

C-H: [CH]1NCC2SCSC2O1 + hydrogen atom, [H] | 97.7
N-H: C1[N]CC2SCSC2O1 + hydrogen atom, [H] | 99.5
C-H: [CH]1NCOC2SCSC12 + hydrogen atom, [H] | 95.2
C-H: C1NC[C]2SCSC2O1 + hydrogen atom, [H] | 92.9
C-H: [CH]1SC2CNCOC2S1 + hydrogen atom, [H] | 88.4
C-H: C1NCC2SCS[C]2O1 + hydrogen atom, [H] | 92.7

C1NCc2nnoc2N1

C-H: [CH]1NCc2nnoc2N1 + hydrogen atom, [H] | 92.0
N-H: C1[N]Cc2nnoc2N1 + hydrogen atom, [H] | 99.5
N-H: C1[N]c2onnc2CN1 + hydrogen atom, [H] | 86.3